Electron affinities of radicals, computed (gas phase, 298.15 K, ±1.9 kJ/mol):

radical: anion | electron affinity (kJ/mol)
O=C[C]1COCO1: O=C[C-]1COCO1 | 147
CC([CH]C=O)P(C)C: CC([CH-]C=O)P(C)C | 190